## Conformers (calculated, isolated molecules, atoms numbered as in the SMILES, hydrogens last, ±0.1 kcal/mol)

### CP(C)CC(=O)O/N=C/C(C)(C)C

conformer,shape,ΔE (kcal/mol)
1,C1-P2-C4-C5 42°; P2-C4-C5-O6 80°; C4-C5-O7-N8 172°; C5-O7-N8-C9 174°; N8-C9-C10-C11 0°,0.00
2,C1-P2-C4-C5 41°; P2-C4-C5-O6 79°; C4-C5-O7-N8 168°; C5-O7-N8-C9 155°; N8-C9-C10-C11 -3°,0.11
3,C1-P2-C4-C5 46°; P2-C4-C5-O6 83°; C4-C5-O7-N8 -4°; C5-O7-N8-C9 179°; N8-C9-C10-C11 0°,0.26
4,C1-P2-C4-C5 -74°; P2-C4-C5-O6 98°; C4-C5-O7-N8 -2°; C5-O7-N8-C9 170°; N8-C9-C10-C11 -1°,1.05
5,C1-P2-C4-C5 -72°; P2-C4-C5-O6 98°; C4-C5-O7-N8 -2°; C5-O7-N8-C9 172°; N8-C9-C10-C11 2°,1.05

### CP(C)CC(=O)O/N=C\C(C)(C)C

conformer,shape,ΔE (kcal/mol)
1,C1-P2-C4-C5 -59°; P2-C4-C5-O6 83°; C4-C5-O7-N8 -6°; C5-O7-N8-C9 178°; N8-C9-C10-C11 -179°,0.00
2,C1-P2-C4-C5 44°; P2-C4-C5-O6 80°; C4-C5-O7-N8 172°; C5-O7-N8-C9 174°; N8-C9-C10-C11 61°,0.33
3,C1-P2-C4-C5 -74°; P2-C4-C5-O6 96°; C4-C5-O7-N8 -5°; C5-O7-N8-C9 172°; N8-C9-C10-C11 -179°,1.11

### NC/C=C/OCc1ccco1

conformer,shape,ΔE (kcal/mol)
1,H12-N1-C2-C3 -65°; N1-C2-C3-C4 120°; C3-C4-O5-C6 0°; C4-O5-C6-C7 -179°; O5-C6-C7-C8 2°,0.00
2,H12-N1-C2-C3 66°; N1-C2-C3-C4 115°; C3-C4-O5-C6 1°; C4-O5-C6-C7 70°; O5-C6-C7-C8 46°,0.05
3,H12-N1-C2-C3 -63°; N1-C2-C3-C4 119°; C3-C4-O5-C6 1°; C4-O5-C6-C7 71°; O5-C6-C7-C8 50°,0.12
4,H12-N1-C2-C3 -178°; N1-C2-C3-C4 -121°; C3-C4-O5-C6 -1°; C4-O5-C6-C7 71°; O5-C6-C7-C8 47°,0.21
5,H12-N1-C2-C3 52°; N1-C2-C3-C4 -115°; C3-C4-O5-C6 0°; C4-O5-C6-C7 -180°; O5-C6-C7-C8 -3°,0.21

### NC/C=C\OCc1ccco1

conformer,shape,ΔE (kcal/mol)
1,H12-N1-C2-C3 66°; N1-C2-C3-C4 -117°; C3-C4-O5-C6 119°; C4-O5-C6-C7 -72°; O5-C6-C7-C8 107°,0.00
2,H12-N1-C2-C3 177°; N1-C2-C3-C4 133°; C3-C4-O5-C6 -167°; C4-O5-C6-C7 75°; O5-C6-C7-C8 5°,0.88
3,H12-N1-C2-C3 176°; N1-C2-C3-C4 56°; C3-C4-O5-C6 -161°; C4-O5-C6-C7 76°; O5-C6-C7-C8 -1°,1.06
4,H12-N1-C2-C3 -178°; N1-C2-C3-C4 -131°; C3-C4-O5-C6 162°; C4-O5-C6-C7 175°; O5-C6-C7-C8 -2°,1.53
5,H12-N1-C2-C3 60°; N1-C2-C3-C4 116°; C3-C4-O5-C6 -174°; C4-O5-C6-C7 -179°; O5-C6-C7-C8 0°,1.64